# Isomers (computed, gas phase, 298.15 K, machine-learned potential, ±0.2 kcal/mol)

## C2H5NO

isomer: ΔH relative to the lowest isomer listed (kcal/mol)
C=[N+](C)[O-]: 44.4
COC=N: 4.6
C/N=C/O: 0.0

## C8H15BO5S

COC(=O)[C@H]1C[C@@H]1C[C@H](O)SCB(O)O: 3.6
COC(=O)[C@H]1C[C@H]1C[C@@H](O)SCB(O)O: 1.6
COC(=O)[C@H]1C[C@H]1C[C@H](O)SCB(O)O: 1.4
COC(=O)[C@H]1C[C@@H]1C[C@@H](O)SCB(O)O: 0.0

## C5H3N3

N#Cc1ccnnc1: 20.7
N#Cc1ncccn1: 0.0

## C10H12O3

CC(=O)/C=C/C=C\C=C/CC(=O)O: 2.9
CC(=O)/C=C/C=C\C=C\CC(=O)O: 1.6
CC(=O)/C=C/C=C/C=C\CC(=O)O: 1.5
CC(=O)/C=C/C=C/C=C/CC(=O)O: 0.0

## C7H7NO4

CC(=O)O/C=C\C(=O)OCC#N: 2.1
CC(=O)O/C=C/C(=O)OCC#N: 0.0

## C9H16S

C=C(C)[C@@H]1CC[C@H](S)CC1: 1.1
C=C(C)[C@@H]1CC[C@@H](S)CC1: 0.0